Isomers, computed (isolated molecules, 298.15 K):

C18H25NOS (±0.9 kcal/mol)

isomer	relative enthalpy (kcal/mol)
CC(C)(C)c1ccc(C(=O)N[C@H]2C[C@H]3CCS[C@H]3C2)cc1	0.0
CS[C@H]1CCC[C@@]2(/N=C/c3cccc(CO)c3)CCC[C@@H]12	30.0
OC[C@H]1CCN[C@]23S[C@H](Cc4ccccc4)C[C@H]2C[C@H]3C1	41.5

C7H13N (±0.4 kcal/mol)

isomer	relative enthalpy (kcal/mol)
C/C(N)=C/C1CCC1	0.0
CC(C)(C)C=C=CN	7.9
C/C(=C\C1CC1)CN	9.0
C/C(=C\CN)C1CC1	9.2
CCCC=C=CCN	13.3
CCC=C=CN(C)C	21.7

C22H32N2 (±1 kcal/mol)

isomer	relative enthalpy (kcal/mol)
c1cc2c(c(N[C@H]3CC[C@]45CNCC[C@@H]4CCC[C@@H]5C3)c1)CCC2	0.0
CNc1cccc(/N=C/[C@H]2[C@H]3CCCC[C@H]3C[C@H]3CCCC[C@@H]32)c1	11.9
NC[C@]1(CC[C@]23CC[C@H]2CN3)CC[C@H]2Cc3ccccc3C[C@@H]2C1	38.2

C18H22N2O3S (±0.3 kcal/mol)

isomer	relative enthalpy (kcal/mol)
N#Cc1cc(N)ccc1S(=O)(=O)[C@H]1C[C@H]2C[C@@H]3CCCC[C@@]32CO1	0.0
N#Cc1cc(N)ccc1S(=O)(=O)[C@H]1C[C@@H]2C[C@H]3CCCC[C@@]23CO1	0.4
N#Cc1cc(N)ccc1S(=O)(=O)[C@H]1C[C@H]2C[C@H]3CCCC[C@]32CO1	9.6
N#Cc1cc(N)ccc1S(=O)(=O)[C@H]1C[C@H]2C[C@H]3CCCC[C@@]32CO1	10.6

C4H9O6P (±0.5 kcal/mol)

isomer	relative enthalpy (kcal/mol)
C[C@H](CC(=O)O)OP(=O)(O)O	0.0
CC(=O)[C@H](O)COP(=O)(O)O	20.0
COP(=O)(OC)OCC(=O)O	34.4
O=P(O)(O)OC[C@H](O)[C@@H]1CO1	49.6

C14H16N2S2 (±0.3 kcal/mol)

isomer	relative enthalpy (kcal/mol)
Cc1cccc(/N=C/C2CCSSCC2)c1C#N	0.0
Cc1cccc(/N=C\C2CCSSCC2)c1C#N	0.5

C3H8BBrO2 (±0.3 kcal/mol)

isomer	relative enthalpy (kcal/mol)
C[C@H](Br)CB(O)O	0.0
CC[C@H](Br)B(O)O	1.8
OB(O)CCCBr	3.7

C7H12O2 (±0.4 kcal/mol)

isomer	relative enthalpy (kcal/mol)
CC(=O)[C@H]1CCCCO1	0.0
C[C@H]1CCC[C@@H](C=O)O1	2.9
C=C[C@H]1CCC[C@H](O)O1	9.1
C=C[C@H]1CO[C@H](CO)C1	19.5